# Conformers, computed (gas phase, atoms numbered as in the SMILES, hydrogens last, ±0.4 kJ/mol)

## CC#CN[C@H](C(=O)O)c1ccccc1

{"conformer": "1", "shape": "C3-N4-C5-C6 173°; N4-C5-C6-O7 -28°; C5-C6-O8-H20 176°; N4-C5-C9-C10 -112°", "relative_energy_kj_per_mol": 0.00}
{"conformer": "2", "shape": "C3-N4-C5-C6 -65°; N4-C5-C6-O7 -30°; C5-C6-O8-H20 177°; N4-C5-C9-C10 -104°", "relative_energy_kj_per_mol": 2.86}
{"conformer": "3", "shape": "C3-N4-C5-C6 -82°; N4-C5-C6-O7 162°; C5-C6-O8-H20 6°; N4-C5-C9-C10 -104°; hydrogen bond O8-H···N4 1.99 Å", "relative_energy_kj_per_mol": 6.93}
{"conformer": "4", "shape": "C3-N4-C5-C6 -83°; N4-C5-C6-O7 163°; C5-C6-O8-H20 6°; N4-C5-C9-C10 -95°; hydrogen bond O8-H···N4 1.99 Å", "relative_energy_kj_per_mol": 7.10}
{"conformer": "5", "shape": "C3-N4-C5-C6 -176°; N4-C5-C6-O7 142°; C5-C6-O8-H20 -178°; N4-C5-C9-C10 -123°", "relative_energy_kj_per_mol": 8.07}

## CN(C)COc1cccc(-c2ccccc2)c1

{"conformer": "1", "shape": "C1-N2-C4-O5 -63°; N2-C4-O5-C6 -179°; C4-O5-C6-C7 -179°; C9-C10-C11-C12 -39°", "relative_energy_kj_per_mol": 0.00}
{"conformer": "2", "shape": "C1-N2-C4-O5 -64°; N2-C4-O5-C6 -178°; C4-O5-C6-C7 -1°; C9-C10-C11-C12 -141°", "relative_energy_kj_per_mol": 0.17}
{"conformer": "3", "shape": "C1-N2-C4-O5 -64°; N2-C4-O5-C6 -176°; C4-O5-C6-C7 -3°; C9-C10-C11-C12 -37°", "relative_energy_kj_per_mol": 0.27}
{"conformer": "4", "shape": "C1-N2-C4-O5 173°; N2-C4-O5-C6 -75°; C4-O5-C6-C7 -172°; C9-C10-C11-C12 -140°", "relative_energy_kj_per_mol": 4.42}
{"conformer": "5", "shape": "C1-N2-C4-O5 65°; N2-C4-O5-C6 77°; C4-O5-C6-C7 -10°; C9-C10-C11-C12 -39°", "relative_energy_kj_per_mol": 6.14}

## COC(=O)C[C@H](CC=O)C(=O)O

{"conformer": "1", "shape": "C1-O2-C3-O4 -1°; O2-C3-C5-C6 173°; C3-C5-C6-C7 -67°; C5-C6-C7-C8 -66°; C6-C7-C8-O9 0°", "relative_energy_kj_per_mol": 0.00}
{"conformer": "2", "shape": "C1-O2-C3-O4 -1°; O2-C3-C5-C6 -154°; C3-C5-C6-C7 -162°; C5-C6-C7-C8 -68°; C6-C7-C8-O9 -5°", "relative_energy_kj_per_mol": 1.36}
{"conformer": "3", "shape": "C1-O2-C3-O4 1°; O2-C3-C5-C6 -179°; C3-C5-C6-C7 66°; C5-C6-C7-C8 155°; C6-C7-C8-O9 -13°", "relative_energy_kj_per_mol": 2.47}
{"conformer": "4", "shape": "C1-O2-C3-O4 -1°; O2-C3-C5-C6 -167°; C3-C5-C6-C7 76°; C5-C6-C7-C8 -59°; C6-C7-C8-O9 107°", "relative_energy_kj_per_mol": 5.46}
{"conformer": "5", "shape": "C1-O2-C3-O4 -1°; O2-C3-C5-C6 -172°; C3-C5-C6-C7 -172°; C5-C6-C7-C8 -59°; C6-C7-C8-O9 123°", "relative_energy_kj_per_mol": 6.87}

## COc1ccc(/C=C(/Br)C2CC2)cc1

{"conformer": "1", "shape": "C1-O2-C3-C4 -179°; C5-C6-C7-C8 -34°; C7-C8-C10-C11 -43°", "relative_energy_kj_per_mol": 0.00}
{"conformer": "2", "shape": "C1-O2-C3-C4 1°; C5-C6-C7-C8 -34°; C7-C8-C10-C11 -112°", "relative_energy_kj_per_mol": 0.21}